Conformers (computed, gas phase, atoms numbered as in the SMILES, hydrogens last, from a machine-learned potential, ±0.4 kJ/mol)

**C=C[C@H](O/C=C/[S@](C)=O)[N+](=O)[O-]**

conformer: shape | relative energy (kJ/mol)
- 1: C1-C2-C3-O4 -134°; C2-C3-O4-C5 173°; C3-O4-C5-C6 2°; C5-C6-S7-C8 -127°; C2-C3-N10-O11 -94° | 0.0
- 2: C1-C2-C3-O4 -1°; C2-C3-O4-C5 171°; C3-O4-C5-C6 3°; C5-C6-S7-C8 -127°; C2-C3-N10-O11 -80° | 0.5
- 3: C1-C2-C3-O4 -6°; C2-C3-O4-C5 165°; C3-O4-C5-C6 168°; C5-C6-S7-C8 115°; C2-C3-N10-O11 114° | 1.2
- 4: C1-C2-C3-O4 -139°; C2-C3-O4-C5 170°; C3-O4-C5-C6 163°; C5-C6-S7-C8 115°; C2-C3-N10-O11 -82° | 3.4
- 5: C1-C2-C3-O4 -141°; C2-C3-O4-C5 79°; C3-O4-C5-C6 -2°; C5-C6-S7-C8 118°; C2-C3-N10-O11 -97° | 13.1

**C=C[C@H](O/C=C/[S@@](C)=O)[N+](=O)[O-]**

- 1: C1-C2-C3-O4 -136°; C2-C3-O4-C5 174°; C3-O4-C5-C6 2°; C5-C6-S7-C8 -116°; C2-C3-N10-O11 81° | 0.0
- 2: C1-C2-C3-O4 -4°; C2-C3-O4-C5 164°; C3-O4-C5-C6 169°; C5-C6-S7-C8 -118°; C2-C3-N10-O11 -66° | 6.0
- 3: C1-C2-C3-O4 -137°; C2-C3-O4-C5 167°; C3-O4-C5-C6 166°; C5-C6-S7-C8 -119°; C2-C3-N10-O11 -80° | 8.1
- 4: C1-C2-C3-O4 126°; C2-C3-O4-C5 -45°; C3-O4-C5-C6 -173°; C5-C6-S7-C8 -113°; C2-C3-N10-O11 94° | 10.3
- 5: C1-C2-C3-O4 124°; C2-C3-O4-C5 -45°; C3-O4-C5-C6 -171°; C5-C6-S7-C8 -112°; C2-C3-N10-O11 92° | 10.3

**COC(=O)[C@H]1Cc2cccc(C)c2[C@H]1[Si](C)(C)C**

- 1: C1-O2-C3-O4 1°; O2-C3-C5-C6 160°; C13-C14-Si15-C16 -58° | 0.0
- 2: C1-O2-C3-O4 -1°; O2-C3-C5-C6 -21°; C13-C14-Si15-C16 -57° | 6.6